Tautomeric equilibria (calculated, isolated molecules, 298.15 K, ±0.5 to 1 kcal/mol)

tautomer A: tautomer B | ΔH (A to B) (kcal/mol) | ΔG (A to B) (kcal/mol)
O=C(NCO)NC[N+](=O)[O-]: O=[N+]([O-])CNC(O)=NCO | 14.4 | 14.8
O=C(NCO)NC[N+](=O)[O-]: O=[N+]([O-])CN=C(O)NCO | 13.4 | 14.3
O=C(NCO)NC[N+](=O)[O-]: [O-][N+](O)=CNC(O)=NCO | 27.0 | 26.8
O=C(NCO)NC[N+](=O)[O-]: O=C(NC=[N+]([O-])O)NCO | 10.4 | 10.1
COC(=O)c1cncn1C(=O)N(C(N)=O)c1cc(C)cc(N)c1: COC(=O)c1cncn1C(=O)N(C(=N)O)c1cc(C)cc(N)c1 | 18.2 | 18.5
CC(C[N+](=O)[O-])CC(C)(C)C: CC(C=[N+]([O-])O)CC(C)(C)C | 11.0 | 10.9
CCc1cc(N(C)C)cc([N+](=O)[O-])n1: CC=C1C=C(N(C)C)C=C([N+](=O)[O-])N1 | 22.5 | 22.7
CC(=O)NC1CC(Cc2ccccc2)CCC1=O: C=C(O)NC1=C(O)CCC(Cc2ccccc2)C1 | 32.5 | 33.3
CC(=O)NC1CC(Cc2ccccc2)CCC1=O: CC(O)=NC1CC(Cc2ccccc2)CC=C1O | 24.5 | 25.6
CC(=O)NC1CC(Cc2ccccc2)CCC1=O: CC(O)=NC1CC(Cc2ccccc2)CCC1=O | 13.7 | 14.9
CC(=O)NC1CC(Cc2ccccc2)CCC1=O: C=C(O)NC1CC(Cc2ccccc2)CC=C1O | 37.1 | 38.2
COC(=O)c1ccc(NS(=O)(=O)c2ncc[nH]2)cn1: COC(O)=C1C=CC(=NS(=O)(=O)c2ncc[nH]2)C=N1 | 26.2 | 26.6
COC(=O)c1ccc(NS(=O)(=O)c2ncc[nH]2)cn1: COC(=O)C1C=CC(=NS(=O)(=O)c2ncc[nH]2)C=N1 | 30.4 | 30.3
CP(C)COc1nnc(OCOC(F)(F)F)[nH]1: CP(C)COc1n[nH]c(OCOC(F)(F)F)n1 | -5.8 | -5.7
CP(C)COc1nnc(OCOC(F)(F)F)[nH]1: CP(C)COc1nc(OCOC(F)(F)F)n[nH]1 | -6.9 | -6.8
C=C(CC)c1c(C(N)=O)cc(Cl)c(CC(=O)c2ccccc2)c1O: C=C(CC)C1C(=O)C(CC(=O)c2ccccc2)=C(Cl)C=C1C(N)=O | 16.8 | 15.9
C=C(CC)c1c(C(N)=O)cc(Cl)c(CC(=O)c2ccccc2)c1O: C=C(CC)C1=C(C(=N)O)C=C(Cl)C(CC(=O)c2ccccc2)C1=O | 34.1 | 33.5
C=C(CC)c1c(C(N)=O)cc(Cl)c(CC(=O)c2ccccc2)c1O: C=C(CC)C1C(=O)C(=CC(=O)c2ccccc2)C(Cl)=CC1C(N)=O | 27.1 | 26.0
C=C(CC)c1c(C(N)=O)cc(Cl)c(CC(=O)c2ccccc2)c1O: C=C(CC)C1=C(O)C(=CC(=O)c2ccccc2)C(Cl)=CC1C(=N)O | 39.4 | 39.1